**Geometry and vibrations, calculated (isolated molecules, Å, at the energy minimum)**

C=CN1CS[C@]2(S(N)(=O)=O)CCN[C@H](Sc3ccccc3)C[C@@H]12, C15H21N3O2S3:

44
C=CN1CS[C@]2(S(N)(=O)=O)CCN[C@H](Sc3ccccc3)C[C@@H]12 C15H21N3O2S3
C 2.6977 -0.3151 -0.2572
C 2.5300 1.0140 -0.2460
N 1.3370 1.7195 -0.1273
C 1.4233 3.0400 0.4572
S 0.4398 2.9856 1.9905
C -0.7247 1.8291 1.2086
S -1.9301 2.8377 0.2955
N -2.5151 3.7997 1.4916
O -1.2138 3.6006 -0.6791
O -3.0464 2.0417 -0.1195
C -1.4057 0.9767 2.2856
C -2.2731 -0.1845 1.8020
N -1.5778 -1.1064 0.8948
C -1.6470 -0.6870 -0.5114
S -1.7011 -2.1375 -1.6089
C -0.0391 -2.7499 -1.5427
C 0.4369 -3.4432 -0.4275
C 1.7373 -3.9339 -0.4163
C 2.5649 -3.7512 -1.5204
C 2.0910 -3.0722 -2.6365
C 0.7939 -2.5699 -2.6478
C -0.5304 0.2970 -0.9004
C 0.1622 0.9557 0.2929
H 1.8923 -1.0267 -0.1568
H 3.6921 -0.7071 -0.4000
H 3.3889 1.6583 -0.3844
H 1.0021 3.7982 -0.1952
H 2.4495 3.2861 0.7194
H -1.9876 4.6534 1.6016
H -3.5030 3.9522 1.3454
H -0.5924 0.5758 2.8921
H -2.0090 1.6238 2.9237
H -3.1950 0.1968 1.3555
H -2.5467 -0.7535 2.6908
H -2.0393 -2.0043 0.9536
H -2.6159 -0.2230 -0.7214
H -0.2092 -3.5924 0.4248
H 2.1016 -4.4642 0.4523
H 3.5743 -4.1374 -1.5095
H 2.7301 -2.9248 -3.4954
H 0.4194 -2.0327 -3.5080
H -0.9249 1.0525 -1.5788
H 0.2571 -0.2288 -1.4391
H 0.5061 0.1515 0.9511

Harmonic vibrations (cm^-1): 34, 45, 55, 67, 78, 86, 127, 151, 164, 175, 194, 200, 212, 235, 257, 270, 277, 284, 287, 321, 341, 356, 365, 408, 410, 415, 418, 456, 470, 480, 488, 509, 530, 562, 583, 590, 623, 639, 664, 692, 703, 707, 728, 739, 761, 798, 827, 834, 856, 873, 886, 902, 912, 933, 944, 966, 974, 989, 993, 1007, 1017, 1025, 1045, 1057, 1088, 1094, 1096, 1108, 1120, 1125, 1160, 1165, 1174, 1175, 1186, 1198, 1224, 1234, 1280, 1290, 1305, 1312, 1314, 1322, 1344, 1350, 1358, 1372, 1379, 1381, 1386, 1416, 1420, 1463, 1472, 1478, 1483, 1501, 1503, 1506, 1513, 1577, 1620, 1631, 1673, 3022, 3022, 3030, 3049, 3071, 3086, 3086, 3104, 3118, 3148, 3168, 3178, 3182, 3189, 3198, 3206, 3212, 3263, 3529, 3533, 3650
Zero-point energy: 938 kJ/mol
Entropy at 298.15 K (vibrations below 60 cm^-1 counted as 60): 631.1 J/(mol K)
Rotational constants (GHz): 0.395, 0.159, 0.135

C=CN1CS[C@]2(S(N)(=O)=O)CCN[C@@H](Sc3ccccc3)C[C@H]12, C15H21N3O2S3:

44
C=CN1CS[C@]2(S(N)(=O)=O)CCN[C@@H](Sc3ccccc3)C[C@H]12 C15H21N3O2S3
C 0.0566 4.8360 -1.4477
C 0.1599 3.5488 -1.0871
N -0.5911 2.9149 -0.1216
C -1.7596 3.5830 0.3890
S -2.6486 2.3467 1.3576
C -1.9326 0.9789 0.4072
S -2.8920 0.7734 -1.1227
N -4.4110 0.5157 -0.5536
O -2.4991 -0.4497 -1.7536
O -2.8344 2.0067 -1.8419
C -1.9968 -0.3138 1.2279
C -1.0418 -1.4291 0.7986
N 0.2426 -1.3124 1.4813
C 1.1356 -0.3125 0.9804
S 1.7582 -0.5927 -0.7623
C 2.5131 -2.1685 -0.4918
C 3.7829 -2.2579 0.0824
C 4.3585 -3.5019 0.3121
C 3.6752 -4.6634 -0.0368
C 2.4142 -4.5788 -0.6160
C 1.8312 -3.3351 -0.8413
C 0.5664 1.1008 1.0329
C -0.5227 1.4674 0.0135
H 0.7091 5.2209 -2.2136
H -0.6574 5.5118 -1.0016
H 0.8972 2.9092 -1.5567
H -1.4978 4.4046 1.0588
H -2.3799 3.9570 -0.4285
H -4.8442 -0.2403 -1.0640
H -4.9665 1.3582 -0.5378
H -3.0256 -0.6709 1.1949
H -1.7772 -0.0666 2.2669
H -0.9379 -1.4526 -0.2895
H -1.4754 -2.3798 1.1055
H 0.7126 -2.2086 1.4876
H 2.0333 -0.3419 1.5971
H 4.3130 -1.3507 0.3379
H 5.3421 -3.5644 0.7560
H 4.1267 -5.6295 0.1388
H 1.8827 -5.4784 -0.8926
H 0.8519 -3.2579 -1.2939
H 0.2027 1.3012 2.0427
H 1.3900 1.7895 0.8434
H -0.2642 1.0324 -0.9578

Harmonic vibrations (cm^-1): 16, 26, 37, 44, 56, 68, 86, 110, 147, 162, 173, 197, 211, 232, 240, 257, 266, 280, 288, 293, 304, 320, 367, 381, 406, 412, 414, 445, 462, 482, 499, 514, 537, 553, 562, 607, 623, 636, 669, 677, 702, 708, 721, 742, 764, 794, 798, 804, 844, 862, 886, 913, 926, 938, 947, 972, 993, 996, 1006, 1009, 1016, 1019, 1045, 1051, 1060, 1089, 1091, 1100, 1112, 1122, 1170, 1173, 1174, 1189, 1194, 1201, 1218, 1240, 1267, 1271, 1284, 1294, 1304, 1324, 1341, 1342, 1356, 1371, 1379, 1392, 1398, 1404, 1427, 1467, 1471, 1473, 1494, 1508, 1512, 1515, 1517, 1583, 1620, 1631, 1680, 3023, 3024, 3037, 3048, 3060, 3070, 3075, 3098, 3101, 3111, 3169, 3177, 3180, 3185, 3193, 3200, 3209, 3268, 3527, 3538, 3654
Zero-point energy: 934 kJ/mol
Entropy at 298.15 K (vibrations below 60 cm^-1 counted as 60): 649.9 J/(mol K)
Rotational constants (GHz): 0.412, 0.130, 0.117

CC(=O)Oc1cc(P(C)C)n[nH]1, C7H11N2O2P:

23
CC(=O)Oc1cc(P(C)C)n[nH]1 C7H11N2O2P
C -0.6448 0.8797 -4.6821
C -1.0019 0.6448 -3.2495
O -2.1141 0.5669 -2.8006
O 0.1263 0.5246 -2.5034
C 0.0660 0.2915 -1.1567
C 1.1405 0.1395 -0.3169
C 0.5554 -0.0739 0.9512
P 1.4439 -0.3758 2.5135
C 0.4147 0.6415 3.6430
C 0.7574 -2.0330 2.9169
N -0.7783 -0.0497 0.8797
N -1.0569 0.1762 -0.4178
H -0.0661 0.0369 -5.0539
H -0.0244 1.7693 -4.7639
H -1.5528 0.9973 -5.2612
H 2.1823 0.1793 -0.5757
H 0.6053 1.6971 3.4570
H 0.6991 0.4184 4.6712
H -0.6459 0.4391 3.5025
H 1.1484 -2.7690 2.2161
H -0.3309 -2.0311 2.8659
H 1.0765 -2.3141 3.9204
H -1.9999 0.2446 -0.7557

Harmonic vibrations (cm^-1): 11, 41, 62, 89, 113, 119, 198, 203, 211, 244, 258, 284, 346, 386, 420, 473, 584, 609, 611, 684, 692, 718, 727, 763, 803, 833, 893, 922, 928, 972, 980, 1024, 1056, 1072, 1130, 1159, 1268, 1282, 1312, 1326, 1384, 1411, 1422, 1463, 1471, 1474, 1480, 1484, 1487, 1496, 1598, 1808, 3032, 3036, 3069, 3124, 3127, 3130, 3134, 3145, 3188, 3280, 3668
Zero-point energy: 471 kJ/mol
Entropy at 298.15 K (vibrations below 60 cm^-1 counted as 60): 484.1 J/(mol K)
Rotational constants (GHz): 2.709, 0.343, 0.331